# Effects of one substituent, calculated (gas phase, 298.15 K, ±0.5 kcal/mol)

## Bond dissociation enthalpy

substituent     molecule                      product                               bond dissociation enthalpy (kcal/mol)
bromo           CS(=O)(=O)C(CO)CBr            CS(=O)(=O)[C](CO)CBr + [H]            95.8
4-chlorophenyl  CS(=O)(=O)C(CO)Cc1ccc(Cl)cc1  CS(=O)(=O)[C](CO)Cc1ccc(Cl)cc1 + [H]  97.7
methoxymethyl   COCCC(CO)S(C)(=O)=O           COCC[C](CO)S(C)(=O)=O + [H]           98.0
allyl           C=CCCC(CO)S(C)(=O)=O          C=CCC[C](CO)S(C)(=O)=O + [H]          98.0
H               CC(CO)S(C)(=O)=O              C[C](CO)S(C)(=O)=O + [H]              98.4

substituent  molecule                product                         bond dissociation enthalpy (kcal/mol)
benzyl       NC(CO)C(=O)OCCc1ccccc1  N[C](CO)C(=O)OCCc1ccccc1 + [H]  81.7
carboxy      NC(CO)C(=O)OCC(=O)O     N[C](CO)C(=O)OCC(=O)O + [H]     81.8
phenyl       NC(CO)C(=O)OCc1ccccc1   N[C](CO)C(=O)OCc1ccccc1 + [H]   81.9
cyclopropyl  NC(CO)C(=O)OCC1CC1      N[C](CO)C(=O)OCC1CC1 + [H]      82.1
hydroxy      NC(CO)C(=O)OCO          N[C](CO)C(=O)OCO + [H]          82.5

## Proton affinity

substituent  molecule                product                     proton affinity (kcal/mol)
fluoro       O=C(O)N(F)c1ccco1       OC(=[OH+])N(F)c1ccco1       195.3
carboxy      O=C(O)N(C(=O)O)c1ccco1  O=C(O)N(C(O)=[OH+])c1ccco1  201.0
H            O=C(O)Nc1ccco1          OC(=[OH+])Nc1ccco1          201.2
propynyl     CC#CN(C(=O)O)c1ccco1    CC#CN(C(O)=[OH+])c1ccco1    204.2
carbamoyl    NC(=O)N(C(=O)O)c1ccco1  NC(=O)N(C(O)=[OH+])c1ccco1  204.9